# Deprotonation enthalpies of C#CCSCO, calculated (gas phase, 298.15 K, from a machine-learned potential, ±0.018 eV)

ion formed: atom, deprotonation enthalpy (eV)
[C-]#CCSCO: C, 15.782